**Conformers (computed, isolated molecules, atoms numbered as in the SMILES, hydrogens last, machine-learned potential, ±0.1 kcal/mol)**

COC1(OC)CCCSC[C@@H]1F:

conformer: shape, relative energy (kcal/mol)
1: C1-O2-C3-O4 -56°; O2-C3-O4-C5 -53°, 0.00
2: C1-O2-C3-O4 58°; O2-C3-O4-C5 56°, 0.03
3: C1-O2-C3-O4 54°; O2-C3-O4-C5 50°, 0.42
4: C1-O2-C3-O4 -50°; O2-C3-O4-C5 -57°, 1.25
5: C1-O2-C3-O4 176°; O2-C3-O4-C5 -53°, 1.61

COC1(OC)NCCCN[C@@]1(OC)C(C)C:

1: C1-O2-C3-O4 54°; O2-C3-O4-C5 48°; N10-C11-O12-C13 58°; N10-C11-C14-C15 -164°, 0.00
2: C1-O2-C3-O4 51°; O2-C3-O4-C5 51°; N10-C11-O12-C13 -33°; N10-C11-C14-C15 -60°, 0.44
3: C1-O2-C3-O4 156°; O2-C3-O4-C5 -58°; N10-C11-O12-C13 39°; N10-C11-C14-C15 35°, 2.52
4: C1-O2-C3-O4 105°; O2-C3-O4-C5 -49°; N10-C11-O12-C13 -180°; N10-C11-C14-C15 -63°, 3.06
5: C1-O2-C3-O4 38°; O2-C3-O4-C5 66°; N10-C11-O12-C13 175°; N10-C11-C14-C15 -65°, 5.57

COC1(OC)SCCC[C@@H]1C(C)C:

1: C1-O2-C3-O4 50°; O2-C3-O4-C5 172°; C9-C10-C11-C12 82°; O2 on C3 axial; O4 on C3 equatorial; C11 on C10 equatorial, 0.00
2: C1-O2-C3-O4 -58°; O2-C3-O4-C5 -56°; C9-C10-C11-C12 -41°; O2 on C3 equatorial; O4 on C3 axial; C11 on C10 axial, 2.38
3: C1-O2-C3-O4 -168°; O2-C3-O4-C5 50°; C9-C10-C11-C12 -74°; O2 on C3 equatorial; O4 on C3 axial; C11 on C10 equatorial, 2.42
4: C1-O2-C3-O4 35°; O2-C3-O4-C5 61°; C9-C10-C11-C12 74°; O2 on C3 equatorial; O4 on C3 axial; C11 on C10 equatorial, 3.80
5: C1-O2-C3-O4 104°; O2-C3-O4-C5 -52°; C9-C10-C11-C12 32°; O2 on C3 equatorial; O4 on C3 axial; C11 on C10 axial, 4.58

CO[C@@]1(O[C@@]23CCCC[C@@H]2O3)S[C@@H](Cl)N[C@@H](C(F)F)[C@@H]1O:

1: C1-O2-C3-O4 164°; O2-C3-O4-C5 31°; C3-O4-C5-C6 57°; N15-C16-C17-F18 -172°; C16-C20-O21-H39 50°, 0.00
2: C1-O2-C3-O4 -61°; O2-C3-O4-C5 -67°; C3-O4-C5-C6 57°; N15-C16-C17-F18 -158°; C16-C20-O21-H39 164°, 1.31
3: C1-O2-C3-O4 162°; O2-C3-O4-C5 76°; C3-O4-C5-C6 -60°; N15-C16-C17-F18 -46°; C16-C20-O21-H39 -73°, 1.33
4: C1-O2-C3-O4 165°; O2-C3-O4-C5 37°; C3-O4-C5-C6 -103°; N15-C16-C17-F18 65°; C16-C20-O21-H39 -82°; hydrogen bond O21-H···O4 2.19 Å, 2.01
5: C1-O2-C3-O4 -94°; O2-C3-O4-C5 51°; C3-O4-C5-C6 -89°; N15-C16-C17-F18 -54°; C16-C20-O21-H39 -170°; hydrogen bond O21-H···O4 2.03 Å, 2.63

CO[C@@]1(O[C@@]23CCCC[C@@H]2O3)S[C@@H](Cl)N[C@@H](C(F)F)[C@H]1O:

1: C1-O2-C3-O4 -69°; O2-C3-O4-C5 -62°; C3-O4-C5-C6 66°; N15-C16-C17-F18 50°; C16-C20-O21-H39 41°; hydrogen bond O21-H···N15 2.29 Å, 0.00
2: C1-O2-C3-O4 -56°; O2-C3-O4-C5 151°; C3-O4-C5-C6 -100°; N15-C16-C17-F18 -59°; C16-C20-O21-H39 65°, 1.02
3: C1-O2-C3-O4 -56°; O2-C3-O4-C5 -66°; C3-O4-C5-C6 -133°; N15-C16-C17-F18 -52°; C16-C20-O21-H39 165°; hydrogen bond O21-H···O2 2.25 Å, 1.41
4: C1-O2-C3-O4 -60°; O2-C3-O4-C5 -55°; C3-O4-C5-C6 -152°; N15-C16-C17-F18 -76°; C16-C20-O21-H39 84°, 2.46
5: C1-O2-C3-O4 -48°; O2-C3-O4-C5 -72°; C3-O4-C5-C6 -121°; N15-C16-C17-F18 39°; C16-C20-O21-H39 71°, 3.11

CO[C@@]1(O[C@@]23CCCC[C@@H]2O3)S[C@H](Cl)N[C@@H](C(F)F)[C@H]1O:

1: C1-O2-C3-O4 180°; O2-C3-O4-C5 -65°; C3-O4-C5-C6 69°; N15-C16-C17-F18 53°; C16-C20-O21-H39 33°; hydrogen bond O21-H···N15 2.17 Å, 0.00
2: C1-O2-C3-O4 -59°; O2-C3-O4-C5 -68°; C3-O4-C5-C6 68°; N15-C16-C17-F18 -60°; C16-C20-O21-H39 -144°; hydrogen bond O21-H···O11 2.06 Å, 0.96
3: C1-O2-C3-O4 -48°; O2-C3-O4-C5 -73°; C3-O4-C5-C6 -117°; N15-C16-C17-F18 42°; C16-C20-O21-H39 74°, 1.70
4: C1-O2-C3-O4 -56°; O2-C3-O4-C5 150°; C3-O4-C5-C6 -102°; N15-C16-C17-F18 -87°; C16-C20-O21-H39 172°; hydrogen bond O21-H···O4 2.23 Å, 5.55
5: C1-O2-C3-O4 -147°; O2-C3-O4-C5 82°; C3-O4-C5-C6 -59°; N15-C16-C17-F18 -57°; C16-C20-O21-H39 -176°, 7.93